Deprotonation enthalpies (computed, gas phase, 298.15 K, from a machine-learned potential, ±2 kJ/mol)

O=[N+]([O-])C1CCC(c2ccccc2)C1:

{"ion_formed": "O=[N+]([O-])[C-]1CCC(c2ccccc2)C1", "atom": "C", "deprotonation_enthalpy_kj_per_mol": 1474}

OC1CCC(C(F)(F)F)C1:

{"ion_formed": "[O-]C1CCC(C(F)(F)F)C1", "atom": "O", "deprotonation_enthalpy_kj_per_mol": 1532}

OC1CCC(Cc2ccccc2)C1:

{"ion_formed": "[O-]C1CCC(Cc2ccccc2)C1", "atom": "O", "deprotonation_enthalpy_kj_per_mol": 1544}